Computed effects of one substituent (gas phase, 298.15 K, ±3 kJ/mol):

**Bond dissociation enthalpy**

substituent: molecule; product; bond dissociation enthalpy (kJ/mol)
- carboxy: O=C(O)N1CC(Cc2ccccc2)CC1=O; O=C(O)N1CC(Cc2ccccc2)[CH]C1=O + [H]; 396
- hydroxy: O=C1CC(Cc2ccccc2)CN1O; O=C1[CH]C(Cc2ccccc2)CN1O + [H]; 396
- fluoro: O=C1CC(Cc2ccccc2)CN1F; O=C1[CH]C(Cc2ccccc2)CN1F + [H]; 397
- hydroxymethyl: O=C1CC(Cc2ccccc2)CN1CO; O=C1[CH]C(Cc2ccccc2)CN1CO + [H]; 397
- carbamoyl: NC(=O)N1CC(Cc2ccccc2)CC1=O; NC(=O)N1CC(Cc2ccccc2)[CH]C1=O + [H]; 396
- aminomethyl: NCN1CC(Cc2ccccc2)CC1=O; NCN1CC(Cc2ccccc2)[CH]C1=O + [H]; 400
- acetoxy: CC(=O)ON1CC(Cc2ccccc2)CC1=O; CC(=O)ON1CC(Cc2ccccc2)[CH]C1=O + [H]; 398
- dimethylamino: CN(C)N1CC(Cc2ccccc2)CC1=O; CN(C)N1CC(Cc2ccccc2)[CH]C1=O + [H]; 396
- H: O=C1CC(Cc2ccccc2)CN1; O=C1[CH]C(Cc2ccccc2)CN1 + [H]; 401
- tert-butyl: CC(C)(C)N1CC(Cc2ccccc2)CC1=O; CC(C)(C)N1CC(Cc2ccccc2)[CH]C1=O + [H]; 399
- methylthio: CSN1CC(Cc2ccccc2)CC1=O; CSN1CC(Cc2ccccc2)[CH]C1=O + [H]; 399
- nitro: O=C1CC(Cc2ccccc2)CN1[N+](=O)[O-]; O=C1[CH]C(Cc2ccccc2)CN1[N+](=O)[O-] + [H]; 397

- cyano: CC(C)(C)c1c[nH]c2cc(C#N)ccc12; CC(C)(C)c1c[nH]c2cc(C#N)c[c]c12 + [H]; 470
- carbamoyl: CC(C)(C)c1c[nH]c2cc(C(N)=O)ccc12; CC(C)(C)c1c[nH]c2cc(C(N)=O)c[c]c12 + [H]; 469
- isopropyl: CC(C)c1ccc2c(C(C)(C)C)c[nH]c2c1; CC(C)c1c[c]c2c(C(C)(C)C)c[nH]c2c1 + [H]; 467
- amino: CC(C)(C)c1c[nH]c2cc(N)ccc12; CC(C)(C)c1c[nH]c2cc(N)c[c]c12 + [H]; 468
- chloro: CC(C)(C)c1c[nH]c2cc(Cl)ccc12; CC(C)(C)c1c[nH]c2cc(Cl)c[c]c12 + [H]; 469
- carboxy: CC(C)(C)c1c[nH]c2cc(C(=O)O)ccc12; CC(C)(C)c1c[nH]c2cc(C(=O)O)c[c]c12 + [H]; 469
- ethynyl: C#Cc1ccc2c(C(C)(C)C)c[nH]c2c1; C#Cc1c[c]c2c(C(C)(C)C)c[nH]c2c1 + [H]; 469
- tert-butyl: CC(C)(C)c1ccc2c(C(C)(C)C)c[nH]c2c1; CC(C)(C)c1c[c]c2c(C(C)(C)C)c[nH]c2c1 + [H]; 467
- methylsulfonyl: CC(C)(C)c1c[nH]c2cc(S(C)(=O)=O)ccc12; CC(C)(C)c1c[nH]c2cc(S(C)(=O)=O)c[c]c12 + [H]; 470
- nitro: CC(C)(C)c1c[nH]c2cc([N+](=O)[O-])ccc12; CC(C)(C)c1c[nH]c2cc([N+](=O)[O-])c[c]c12 + [H]; 471
- acetamido: CC(=O)Nc1ccc2c(C(C)(C)C)c[nH]c2c1; CC(=O)Nc1c[c]c2c(C(C)(C)C)c[nH]c2c1 + [H]; 469
- bromo: CC(C)(C)c1c[nH]c2cc(Br)ccc12; CC(C)(C)c1c[nH]c2cc(Br)c[c]c12 + [H]; 468

**Proton affinity**

substituent: molecule; product; proton affinity (kJ/mol)
- formyl: O=Cc1ccnc(C2CC2)n1; O=Cc1cc[nH+]c(C2CC2)n1; 905
- phenyl: c1ccc(-c2ccnc(C3CC3)n2)cc1; c1ccc(-c2cc[nH+]c(C3CC3)n2)cc1; 956
- ethynyl: C#Cc1ccnc(C2CC2)n1; C#Cc1cc[nH+]c(C2CC2)n1; 917
- methylthio: CSc1ccnc(C2CC2)n1; CSc1cc[nH+]c(C2CC2)n1; 956
- acetoxy: CC(=O)Oc1ccnc(C2CC2)n1; CC(=O)Oc1cc[nH+]c(C2CC2)n1; 932
- methoxycarbonyl: COC(=O)c1ccnc(C2CC2)n1; COC(=O)c1cc[nH+]c(C2CC2)n1; 921
- chloro: Clc1ccnc(C2CC2)n1; Clc1cc[nH+]c(C2CC2)n1; 902
- 2-oxopropyl: CC(=O)Cc1ccnc(C2CC2)n1; CC(=O)Cc1cc[nH+]c(C2CC2)n1; 946
- cyano: N#Cc1ccnc(C2CC2)n1; N#Cc1cc[nH+]c(C2CC2)n1; 882
- tert-butyl: CC(C)(C)c1ccnc(C2CC2)n1; CC(C)(C)c1cc[nH+]c(C2CC2)n1; 951
- carboxy: O=C(O)c1ccnc(C2CC2)n1; O=C(O)c1cc[nH+]c(C2CC2)n1; 885
- methoxy: COc1ccnc(C2CC2)n1; COc1cc[nH+]c(C2CC2)n1; 958